Computed reaction enthalpies from bond strengths (isolated molecules, 298.15 K, bond dissociation enthalpies in kJ/mol, ±3 kJ/mol)

O=C(COC(F)(F)F)Oc1ccccc1 + OO (hydrogen peroxide) → O=C(COC(F)(F)F)OO + Oc1ccccc1 (phenol)
Broken: O-C in O=C(COC(F)(F)F)Oc1ccccc1 428.8, O-O in OO (hydrogen peroxide) 209.5
Formed: O-O in O=C(COC(F)(F)F)OO 192.1, C-O in Oc1ccccc1 (phenol) 465.9
ΔH = 638.3 - 658.0 = -19.7 kJ/mol

O=C(COc1ccccc1)c1ccccc1 + S (hydrogen sulfide) → Sc1ccccc1 (thiophenol) + O=C(CO)c1ccccc1
Broken: C-O in O=C(COc1ccccc1)c1ccccc1 424.9, S-H in S (hydrogen sulfide) 380.5
Formed: C-S in Sc1ccccc1 (thiophenol) 366.4, O-H in O=C(CO)c1ccccc1 457.5
ΔH = 805.4 - 823.9 = -18.5 kJ/mol

O=C(C[N+](=O)[O-])C(F)F + BrBr (bromine) → O=C(Br)C[N+](=O)[O-] + FC(F)Br
Broken: C-C in O=C(C[N+](=O)[O-])C(F)F 339.4, Br-Br in BrBr (bromine) 192.5
Formed: C-Br in O=C(Br)C[N+](=O)[O-] 281.9, C-Br in FC(F)Br 292.7
ΔH = 531.9 - 574.6 = -42.7 kJ/mol